# Heats of reaction, computed (isolated molecules, 298.15 K, machine-learned potential, ±0.8 kcal/mol)

reaction	type	ΔH (kcal/mol)	ΔG (kcal/mol)
CCc1c[nH]c(C=CBr)c1S(N)(=O)=O + hydrogen bromide (Br) -> CCc1c[nH]c(C(Br)CBr)c1S(N)(=O)=O	addition of hydrogen bromide to the C=C bond	-14.5	-3.2